## Conformers, calculated (isolated molecules, atoms numbered as in the SMILES, hydrogens last, ±0.1 kcal/mol)

### CCCOC(=O)OCCC(=O)O

conformer,shape,energy above the lowest (kcal/mol)
1,C1-C2-C3-O4 -177°; C2-C3-O4-C5 -83°; C3-O4-C5-O6 -1°; O4-C5-O7-C8 179°; C5-O7-C8-C9 80°,0.00
2,C1-C2-C3-O4 60°; C2-C3-O4-C5 82°; C3-O4-C5-O6 2°; O4-C5-O7-C8 -179°; C5-O7-C8-C9 -79°,0.02
3,C1-C2-C3-O4 -63°; C2-C3-O4-C5 180°; C3-O4-C5-O6 1°; O4-C5-O7-C8 179°; C5-O7-C8-C9 -176°,0.10
4,C1-C2-C3-O4 64°; C2-C3-O4-C5 -178°; C3-O4-C5-O6 0°; O4-C5-O7-C8 178°; C5-O7-C8-C9 -176°,0.11
5,C1-C2-C3-O4 179°; C2-C3-O4-C5 83°; C3-O4-C5-O6 2°; O4-C5-O7-C8 179°; C5-O7-C8-C9 -174°,0.14

### CCCOC(=O)OCCCl

conformer,shape,energy above the lowest (kcal/mol)
1,C1-C2-C3-O4 64°; C2-C3-O4-C5 -178°; C3-O4-C5-O6 1°; O4-C5-O7-C8 -180°; C5-O7-C8-C9 -80°,0.00
2,C1-C2-C3-O4 -59°; C2-C3-O4-C5 -83°; C3-O4-C5-O6 -2°; O4-C5-O7-C8 178°; C5-O7-C8-C9 81°,0.12
3,C1-C2-C3-O4 180°; C2-C3-O4-C5 -180°; C3-O4-C5-O6 0°; O4-C5-O7-C8 -179°; C5-O7-C8-C9 -81°,0.16
4,C1-C2-C3-O4 64°; C2-C3-O4-C5 -178°; C3-O4-C5-O6 0°; O4-C5-O7-C8 180°; C5-O7-C8-C9 78°,0.20

### CCCOC(=O)OCCF

conformer,shape,energy above the lowest (kcal/mol)
1,C1-C2-C3-O4 64°; C2-C3-O4-C5 -178°; C3-O4-C5-O6 -1°; O4-C5-O7-C8 180°; C5-O7-C8-C9 81°,0.00
2,C1-C2-C3-O4 -63°; C2-C3-O4-C5 178°; C3-O4-C5-O6 0°; O4-C5-O7-C8 -180°; C5-O7-C8-C9 80°,0.02
3,C1-C2-C3-O4 -60°; C2-C3-O4-C5 -83°; C3-O4-C5-O6 -3°; O4-C5-O7-C8 179°; C5-O7-C8-C9 80°,0.11
4,C1-C2-C3-O4 178°; C2-C3-O4-C5 83°; C3-O4-C5-O6 3°; O4-C5-O7-C8 -179°; C5-O7-C8-C9 -80°,0.12
5,C1-C2-C3-O4 -177°; C2-C3-O4-C5 -84°; C3-O4-C5-O6 -1°; O4-C5-O7-C8 179°; C5-O7-C8-C9 -80°,0.14

### CCCOC(=O)OCCOC

conformer,shape,energy above the lowest (kcal/mol)
1,C1-C2-C3-O4 -63°; C2-C3-O4-C5 -178°; C3-O4-C5-O6 0°; O4-C5-O7-C8 -179°; C5-O7-C8-C9 81°,0.00
2,C1-C2-C3-O4 -59°; C2-C3-O4-C5 -84°; C3-O4-C5-O6 -3°; O4-C5-O7-C8 180°; C5-O7-C8-C9 80°,0.05
3,C1-C2-C3-O4 -177°; C2-C3-O4-C5 -83°; C3-O4-C5-O6 -1°; O4-C5-O7-C8 179°; C5-O7-C8-C9 -81°,0.10
4,C1-C2-C3-O4 -178°; C2-C3-O4-C5 -84°; C3-O4-C5-O6 -3°; O4-C5-O7-C8 180°; C5-O7-C8-C9 79°,0.10
5,C1-C2-C3-O4 178°; C2-C3-O4-C5 83°; C3-O4-C5-O6 2°; O4-C5-O7-C8 -180°; C5-O7-C8-C9 -176°,0.24

### CCCOC(=O)OCNC(C)=O

conformer,shape,energy above the lowest (kcal/mol)
1,C1-C2-C3-O4 -177°; C2-C3-O4-C5 -82°; C3-O4-C5-O6 -2°; O4-C5-O7-C8 179°; C5-O7-C8-N9 69°,0.00
2,C1-C2-C3-O4 179°; C2-C3-O4-C5 178°; C3-O4-C5-O6 0°; O4-C5-O7-C8 -179°; C5-O7-C8-N9 -68°,0.05
3,C1-C2-C3-O4 -180°; C2-C3-O4-C5 177°; C3-O4-C5-O6 0°; O4-C5-O7-C8 178°; C5-O7-C8-N9 -71°,1.67
4,C1-C2-C3-O4 -63°; C2-C3-O4-C5 174°; C3-O4-C5-O6 0°; O4-C5-O7-C8 180°; C5-O7-C8-N9 -180°,2.69
5,C1-C2-C3-O4 64°; C2-C3-O4-C5 -178°; C3-O4-C5-O6 1°; O4-C5-O7-C8 -179°; C5-O7-C8-N9 -178°,3.53

### CCCOC(=O)OCO

conformer,shape,energy above the lowest (kcal/mol)
1,C1-C2-C3-O4 -64°; C2-C3-O4-C5 177°; C3-O4-C5-O6 0°; O4-C5-O7-C8 -178°; C5-O7-C8-O9 -68°; hydrogen bond O9-H···O6 2.20 Å,0.00
2,C1-C2-C3-O4 177°; C2-C3-O4-C5 83°; C3-O4-C5-O6 2°; O4-C5-O7-C8 -178°; C5-O7-C8-O9 -67°; hydrogen bond O9-H···O6 2.20 Å,0.12
3,C1-C2-C3-O4 -59°; C2-C3-O4-C5 -82°; C3-O4-C5-O6 -3°; O4-C5-O7-C8 178°; C5-O7-C8-O9 67°; hydrogen bond O9-H···O6 2.20 Å,0.13
4,C1-C2-C3-O4 -60°; C2-C3-O4-C5 -84°; C3-O4-C5-O6 -1°; O4-C5-O7-C8 -179°; C5-O7-C8-O9 -67°; hydrogen bond O9-H···O6 2.20 Å,0.18
5,C1-C2-C3-O4 179°; C2-C3-O4-C5 178°; C3-O4-C5-O6 1°; O4-C5-O7-C8 -178°; C5-O7-C8-O9 -68°; hydrogen bond O9-H···O6 2.21 Å,0.18